**Vibrations (calculated, isolated molecules, harmonic)**

CS(=O)(=O)[C@@H]1CC[C@H](C2CCC2)C1, C10H18O2S:

Vibrational wavenumbers, cm⁻¹: 30, 58, 62, 109, 141, 155, 194, 204, 234, 258, 308, 335, 360, 388, 440, 506, 510, 540, 635, 648, 699, 779, 788, 804, 853, 905, 914, 930, 938, 944, 955, 968, 975, 982, 997, 1028, 1045, 1066, 1116, 1123, 1161, 1176, 1180, 1206, 1223, 1229, 1252, 1258, 1264, 1270, 1284, 1289, 1298, 1314, 1319, 1346, 1349, 1355, 1362, 1375, 1422, 1463, 1464, 1482, 1487, 1490, 1496, 1510, 1517, 2994, 3031, 3041, 3046, 3048, 3052, 3062, 3063, 3068, 3087, 3105, 3108, 3109, 3114, 3120, 3130, 3168, 3175
Zero-point energy: 714 kJ/mol
Entropy at 298.15 K (vibrations below 60 cm^-1 counted as 60): 481.0 J/(mol K)
Rotational constants (GHz): 1.753, 0.344, 0.319

COC(CO)(Cc1ccc(F)cc1)OC, C11H15FO3:

Vibrational wavenumbers, cm⁻¹: 35, 57, 63, 98, 124, 131, 160, 186, 202, 205, 243, 287, 329, 336, 366, 384, 422, 426, 433, 463, 500, 540, 554, 645, 655, 716, 768, 790, 832, 853, 861, 870, 929, 960, 981, 1037, 1049, 1064, 1100, 1105, 1115, 1160, 1178, 1181, 1186, 1200, 1213, 1224, 1236, 1256, 1263, 1315, 1325, 1347, 1355, 1400, 1437, 1452, 1469, 1478, 1480, 1504, 1509, 1515, 1522, 1526, 1553, 1644, 1659, 3029, 3030, 3050, 3066, 3100, 3103, 3123, 3131, 3142, 3143, 3187, 3192, 3214, 3215, 3818
Zero-point energy: 652 kJ/mol
Entropy at 298.15 K (vibrations below 60 cm^-1 counted as 60): 513.1 J/(mol K)
Rotational constants (GHz): 1.182, 0.328, 0.303

C=CCC(=O)COC, C6H10O2:

Vibrational wavenumbers, cm⁻¹: 28, 56, 80, 102, 139, 229, 248, 335, 402, 465, 487, 563, 654, 832, 853, 938, 960, 1006, 1020, 1028, 1132, 1150, 1188, 1197, 1230, 1241, 1271, 1324, 1361, 1397, 1435, 1470, 1475, 1495, 1501, 1518, 1699, 1778, 2992, 3003, 3028, 3032, 3061, 3086, 3146, 3148, 3179, 3239
Zero-point energy: 396 kJ/mol
Entropy at 298.15 K (vibrations below 60 cm^-1 counted as 60): 408.0 J/(mol K)
Rotational constants (GHz): 4.148, 1.006, 0.840

CC(C)c1coc(-c2ccccc2)n1, C12H13NO:

Vibrational wavenumbers, cm⁻¹: 38, 48, 91, 98, 157, 208, 239, 260, 271, 294, 364, 408, 412, 442, 500, 533, 622, 628, 683, 704, 710, 734, 769, 793, 864, 899, 935, 945, 951, 977, 996, 1000, 1010, 1017, 1045, 1086, 1104, 1107, 1140, 1150, 1174, 1185, 1197, 1251, 1276, 1321, 1344, 1351, 1374, 1392, 1405, 1421, 1483, 1497, 1498, 1510, 1520, 1525, 1600, 1634, 1637, 1661, 3030, 3032, 3036, 3105, 3110, 3119, 3130, 3184, 3193, 3203, 3211, 3214, 3301
Zero-point energy: 588 kJ/mol
Entropy at 298.15 K (vibrations below 60 cm^-1 counted as 60): 459.9 J/(mol K)
Rotational constants (GHz): 2.151, 0.332, 0.296

CC(=O)[C@@](N)(/C=N/O)c1cc(Oc2ccccc2)c[nH]1, C14H15N3O3:

Vibrational wavenumbers, cm⁻¹: 16, 31, 39, 47, 70, 82, 98, 123, 149, 161, 198, 228, 251, 275, 297, 322, 344, 361, 388, 397, 411, 419, 421, 454, 509, 535, 538, 564, 603, 616, 640, 654, 691, 702, 723, 732, 764, 774, 813, 837, 843, 858, 899, 906, 949, 975, 979, 990, 997, 997, 1014, 1018, 1044, 1050, 1098, 1103, 1118, 1147, 1169, 1180, 1186, 1228, 1249, 1267, 1278, 1323, 1331, 1348, 1358, 1395, 1431, 1437, 1464, 1478, 1484, 1492, 1527, 1542, 1619, 1627, 1639, 1652, 1695, 1780, 3048, 3111, 3129, 3170, 3183, 3190, 3204, 3210, 3214, 3250, 3282, 3492, 3589, 3652, 3837
Zero-point energy: 724 kJ/mol
Entropy at 298.15 K (vibrations below 60 cm^-1 counted as 60): 588.1 J/(mol K)
Rotational constants (GHz): 0.602, 0.178, 0.166

CSC1(O[C@@H](C)S(=O)(=O)[C@@H](N)C(C)=O)CSC1, C9H17NO4S3:

Vibrational wavenumbers, cm⁻¹: 21, 28, 38, 63, 69, 90, 100, 115, 130, 143, 156, 174, 186, 195, 233, 244, 257, 269, 289, 297, 327, 340, 351, 378, 432, 462, 474, 491, 512, 544, 602, 654, 663, 715, 727, 739, 747, 818, 834, 845, 870, 940, 968, 981, 981, 988, 996, 1020, 1034, 1054, 1083, 1115, 1132, 1132, 1165, 1173, 1186, 1217, 1219, 1228, 1263, 1273, 1276, 1356, 1370, 1377, 1402, 1404, 1408, 1466, 1467, 1475, 1481, 1488, 1488, 1498, 1507, 1657, 1776, 3051, 3055, 3056, 3069, 3079, 3087, 3097, 3132, 3141, 3144, 3152, 3152, 3156, 3160, 3165, 3491, 3570
Zero-point energy: 702 kJ/mol
Entropy at 298.15 K (vibrations below 60 cm^-1 counted as 60): 616.2 J/(mol K)
Rotational constants (GHz): 0.560, 0.262, 0.213